Enthalpies of isomers (computed, gas phase, 298.15 K)

**C11H12N6S (±0.03 eV)**

{"isomer": "CSc1nccnc1/C(N)=C/c1ccnc(N)n1", "delta_h_relative_to_the_lowest_isomer_listed_ev": 0.000}
{"isomer": "C(=N\\c1ncc[nH]1)/[C@H]1CCc2nncnc2SC1", "delta_h_relative_to_the_lowest_isomer_listed_ev": 1.697}

**C5H6BClN2O3S (±0.01 eV)**

{"isomer": "OB(O)/C=C\\OCc1nc(Cl)ns1", "delta_h_relative_to_the_lowest_isomer_listed_ev": 0.000}
{"isomer": "OB(O)/C=C/OCc1nc(Cl)ns1", "delta_h_relative_to_the_lowest_isomer_listed_ev": 0.055}

**C5H11O2P (±0.008 eV)**

{"isomer": "CP(C)/C=C/OCO", "delta_h_relative_to_the_lowest_isomer_listed_ev": 0.000}
{"isomer": "CP(C)/C=C\\OCO", "delta_h_relative_to_the_lowest_isomer_listed_ev": 0.019}

**C10H9F3O2S (±0.03 eV)**

{"isomer": "O=C(Cc1ccc(C(F)(F)F)cc1)[C@H](O)S", "delta_h_relative_to_the_lowest_isomer_listed_ev": 0.000}
{"isomer": "COc1ccc(CC(=S)OC(F)(F)F)cc1", "delta_h_relative_to_the_lowest_isomer_listed_ev": 0.801}
{"isomer": "COc1ccc(C(=S)COC(F)(F)F)cc1", "delta_h_relative_to_the_lowest_isomer_listed_ev": 0.913}
{"isomer": "C=C(CO/C=C\\c1cccs1)OC(F)(F)F", "delta_h_relative_to_the_lowest_isomer_listed_ev": 1.709}
{"isomer": "C=C[C@H](S/C=C\\OC(F)(F)F)c1ccco1", "delta_h_relative_to_the_lowest_isomer_listed_ev": 2.075}

**C4H6FNO2 (±0.008 eV)**

{"isomer": "N/C=C\\C(=O)OCF", "delta_h_relative_to_the_lowest_isomer_listed_ev": 0.000}
{"isomer": "N/C=C/C(=O)OCF", "delta_h_relative_to_the_lowest_isomer_listed_ev": 0.170}

**C6H7NO4S (±0.02 eV)**

{"isomer": "CS(=O)(=O)CC(=O)c1ncco1", "delta_h_relative_to_the_lowest_isomer_listed_ev": 0.000}
{"isomer": "CC(=O)c1cc(S(C)(=O)=O)no1", "delta_h_relative_to_the_lowest_isomer_listed_ev": 1.153}
{"isomer": "CC(=O)c1cc(S(C)(=O)=O)on1", "delta_h_relative_to_the_lowest_isomer_listed_ev": 1.185}
{"isomer": "CS(=O)(=O)/C(=N/O)c1ccco1", "delta_h_relative_to_the_lowest_isomer_listed_ev": 1.889}